## Proton affinities (computed, isolated molecules, 298.15 K, machine-learned potential, ±1.9 kJ/mol)

### COC(=S)CC(F)(F)F

ion formed	atom	proton affinity (kJ/mol)
COC(=[SH+])CC(F)(F)F	S	816
C[OH+]C(=S)CC(F)(F)F	O	719

### COC(=S)CC(F)F

ion formed	atom	proton affinity (kJ/mol)
COC(=[SH+])CC(F)F	S	821
C[OH+]C(=S)CC(F)F	O	739

### COC(=S)CC(N)=O

ion formed	atom	proton affinity (kJ/mol)
COC(=S)CC(N)=[OH+]	O	901

### COC(=S)CC1CCC1

ion formed	atom	proton affinity (kJ/mol)
COC(=[SH+])CC1CCC1	S	866
C[OH+]C(=S)CC1CCC1	O	760

### COC(=S)CCCO

ion formed	atom	proton affinity (kJ/mol)
COC(=[SH+])CCCO	S	886

### COC(=S)CCN

ion formed	atom	proton affinity (kJ/mol)
COC(=S)CC[NH3+]	N	947

### COC(=S)CCl

ion formed	atom	proton affinity (kJ/mol)
COC(=[SH+])CCl	S	833
C[OH+]C(=S)CCl	O	733

### COC(=S)COC(C)=O

ion formed	atom	proton affinity (kJ/mol)
COC(=[SH+])COC(C)=O	S	850
COC(=S)COC(C)=[OH+]	O	843
COC(=S)C[OH+]C(C)=O	O	799